Geometry and vibrations, computed (gas phase, Å, at the energy minimum)

**O[C@H]1CCC=C1S, C5H8OS**

Vibrational wavenumbers, cm⁻¹: 111, 190, 230, 260, 329, 379, 408, 478, 588, 631, 798, 820, 872, 918, 949, 973, 1023, 1039, 1107, 1135, 1161, 1236, 1265, 1280, 1327, 1339, 1348, 1430, 1488, 1508, 1654, 2694, 3033, 3042, 3059, 3086, 3122, 3202, 3807
Zero-point energy: 3.305 eV
Entropy at 298.15 K (vibrations below 60 cm^-1 counted as 60): 349.7 J/(mol K)
Rotational constants (GHz): 3.366, 1.880, 1.264

15
O[C@H]1CCC=C1S C5H8OS
H 2.3230 0.5128 -0.1460
H 0.2063 -1.6828 0.6561
C -0.4316 0.3404 0.9489
C -0.2932 -0.8965 0.0869
C 0.4625 1.2761 0.6120
O -1.5259 -1.4736 -0.3038
C 0.5696 -0.3953 -1.0762
S -1.5560 0.3865 2.2851
H 0.5889 2.2241 1.1148
C 1.3407 0.8118 -0.5203
H 1.2066 -1.1734 -1.4899
H -0.1052 -0.0586 -1.8665
H -1.9842 -0.8349 -0.8569
H 1.5076 1.5844 -1.2701
H -2.3091 -0.6212 1.8260

**O[C@H]1CCC=C1c1ccco1, C9H10O2**

Vibrational wavenumbers, cm⁻¹: 69, 89, 130, 138, 263, 274, 325, 372, 415, 479, 605, 608, 627, 699, 749, 793, 827, 838, 878, 886, 896, 902, 948, 958, 1018, 1028, 1039, 1091, 1108, 1115, 1160, 1190, 1229, 1247, 1262, 1282, 1309, 1328, 1344, 1364, 1426, 1439, 1488, 1506, 1528, 1599, 1692, 3030, 3045, 3054, 3083, 3121, 3207, 3262, 3276, 3291, 3814
Zero-point energy: 4.696 eV
Entropy at 298.15 K (vibrations below 60 cm^-1 counted as 60): 401.1 J/(mol K)
Rotational constants (GHz): 2.461, 0.778, 0.608

21
O[C@H]1CCC=C1c1ccco1 C9H10O2
C 1.4633 1.4126 1.0117
H 1.5194 2.1505 0.2321
H -0.6883 -0.9946 -2.7312
H -0.9695 -2.0049 0.9640
H -1.9764 -2.5079 -1.4233
H 2.0395 -0.2093 3.8169
C -0.5843 0.5387 -1.2523
C 2.1721 1.3794 2.2528
C 1.7813 0.2418 2.8770
H -2.1538 -0.0209 -2.6822
H -1.1840 1.4185 -1.0100
H 1.1328 0.3330 -2.1301
H -2.9565 -1.2273 -0.7373
C -1.9391 -1.4881 -1.0409
C -0.9968 -1.3316 0.1195
H 2.8772 2.0999 2.6262
C 0.6893 0.2903 0.9809
C -1.3885 -0.4860 -2.0654
O 0.5363 1.0634 -1.9458
O 0.8785 -0.4372 2.1223
C -0.2526 -0.2202 0.0150

**OCC1=CCC[C@H]1CF, C7H11FO**

Vibrational wavenumbers, cm⁻¹: 79, 125, 150, 169, 200, 290, 292, 388, 434, 441, 580, 639, 681, 790, 836, 876, 938, 950, 970, 1011, 1038, 1042, 1074, 1083, 1136, 1182, 1205, 1222, 1259, 1260, 1282, 1317, 1342, 1348, 1388, 1398, 1418, 1425, 1490, 1503, 1508, 1518, 1699, 3014, 3023, 3031, 3035, 3055, 3085, 3104, 3109, 3114, 3190, 3829
Zero-point energy: 4.684 eV
Entropy at 298.15 K (vibrations below 60 cm^-1 counted as 60): 386.3 J/(mol K)
Rotational constants (GHz): 2.238, 1.417, 0.948

20
OCC1=CCC[C@H]1CF C7H11FO
C 1.4069 1.3951 -0.6542
C -1.5598 -0.9278 -1.2532
C 0.2534 0.4423 -0.6102
C 0.6733 -0.5525 1.6989
H 1.5565 1.7389 -1.6759
H 1.3776 -1.2528 1.2484
H 2.3249 0.8926 -0.3338
C -0.3368 -0.0671 0.6880
H -0.2203 0.2424 -2.6861
F 1.4214 0.5190 2.2006
H 1.2841 2.2879 1.0542
H -2.5144 -0.4071 -1.3656
H -0.6847 -2.1559 0.2873
H 0.1855 -1.0238 2.5516
H -0.9223 0.7295 1.1582
C -1.2463 -1.2204 0.2238
C -0.4254 -0.0287 -1.6591
H -1.6221 -1.8372 -1.8501
O 1.1847 2.5532 0.1364
H -2.1361 -1.3276 0.8408

**OCC1=CCC[C@H]1O, C6H10O2**

Vibrational wavenumbers, cm⁻¹: 90, 103, 170, 259, 292, 317, 376, 395, 549, 603, 698, 725, 803, 862, 891, 930, 948, 986, 1001, 1038, 1057, 1088, 1176, 1191, 1199, 1259, 1266, 1309, 1327, 1349, 1364, 1391, 1414, 1428, 1478, 1500, 1511, 1704, 3012, 3038, 3042, 3070, 3088, 3098, 3131, 3178, 3789, 3824
Zero-point energy: 4.235 eV
Entropy at 298.15 K (vibrations below 60 cm^-1 counted as 60): 365.7 J/(mol K)
Rotational constants (GHz): 3.421, 1.699, 1.297

18
OCC1=CCC[C@H]1O C6H10O2
H 0.0839 -1.7813 1.8287
C 0.5732 -0.8533 1.5356
H -2.3121 0.1958 -1.2827
H -0.4761 2.2910 -1.5887
H -1.4787 -0.1280 1.3098
C 0.7939 -0.7450 -0.8324
C -0.3313 -0.0896 -0.5351
O -0.1367 1.4392 1.3362
C -0.4688 0.1032 0.9566
H 1.1387 -0.9427 -1.8396
H 2.4702 -0.5244 0.4771
O -1.3366 1.9530 -1.3286
C 1.5683 -1.1348 0.3947
H 1.8905 -2.1757 0.3744
C -1.2954 0.5288 -1.4881
H -0.6678 2.0203 0.7824
H -1.0512 0.2617 -2.5183
H 1.0362 -0.4181 2.4181

**OCC1=CCC[C@H]1c1ccc(F)cc1, C12H13FO**

Vibrational wavenumbers, cm⁻¹: 9, 48, 81, 97, 146, 174, 207, 268, 294, 312, 373, 413, 421, 432, 487, 526, 582, 642, 663, 702, 740, 768, 824, 829, 842, 849, 874, 919, 937, 947, 958, 975, 1002, 1034, 1045, 1056, 1063, 1112, 1164, 1176, 1178, 1199, 1226, 1255, 1264, 1270, 1287, 1316, 1321, 1328, 1356, 1368, 1380, 1420, 1452, 1489, 1507, 1508, 1550, 1643, 1657, 1701, 3027, 3029, 3056, 3067, 3080, 3091, 3116, 3180, 3182, 3182, 3213, 3214, 3834
Zero-point energy: 6.072 eV
Entropy at 298.15 K (vibrations below 60 cm^-1 counted as 60): 464.2 J/(mol K)
Rotational constants (GHz): 1.206, 0.412, 0.362

27
OCC1=CCC[C@H]1c1ccc(F)cc1 C12H13FO
O -3.0889 -0.5812 -1.2248
C 2.7248 1.0612 -1.9523
H -0.2839 2.4316 -1.3391
C -1.1045 -1.6340 1.4710
C -0.3894 -0.8686 2.5491
C 0.5523 1.7496 -1.2602
F 3.8127 1.2407 -2.7221
H 0.4720 1.1389 2.2394
H -1.2643 1.1064 2.5193
C 1.5676 -0.1914 -0.2879
C 2.6959 -0.0106 -1.0775
H -0.8648 -0.9751 3.5243
C -0.7333 0.4934 0.5146
H -3.7099 -0.6732 -0.4992
C -1.9369 -1.3556 -0.9003
C 0.4841 0.6874 -0.3615
H -1.4730 1.2383 0.2182
H 1.5262 -1.0353 0.3886
C -1.2996 -0.9029 0.3700
H -1.3889 -2.6740 1.5678
H -1.2521 -1.2118 -1.7360
H -2.1834 -2.4187 -0.8416
H 3.5391 -0.6834 -1.0267
C -0.4410 0.5835 2.0337
C 1.6719 1.9476 -2.0637
H 1.7309 2.7667 -2.7647
H 0.6366 -1.2295 2.6617